Vibrations, computed (gas phase, harmonic):

**CC(=O)O[SiH2]OCc1ccc(C#N)cc1, C10H11NO3Si**

Vibrational wavenumbers, cm⁻¹: 20, 41, 44, 64, 90, 102, 115, 128, 159, 167, 222, 302, 329, 341, 395, 407, 416, 511, 548, 570, 593, 618, 655, 682, 700, 752, 760, 788, 811, 840, 859, 875, 923, 964, 978, 980, 996, 1008, 1042, 1044, 1076, 1130, 1133, 1199, 1218, 1246, 1277, 1307, 1323, 1353, 1414, 1416, 1446, 1478, 1487, 1518, 1548, 1615, 1661, 1772, 2280, 2292, 2331, 3066, 3070, 3125, 3141, 3184, 3185, 3198, 3210, 3212
Zero-point energy: 121.2 kcal/mol
Entropy at 298.15 K (vibrations below 60 cm^-1 counted as 60): 526.4 J/(mol K)
Rotational constants (GHz): 1.190, 0.252, 0.231

**CC(=O)O[SiH2]OCc1ccccc1, C9H12O3Si**

Vibrational wavenumbers, cm⁻¹: 29, 43, 56, 70, 98, 122, 155, 165, 222, 261, 325, 378, 409, 417, 471, 582, 596, 612, 626, 686, 708, 743, 751, 790, 819, 822, 863, 923, 928, 958, 988, 992, 1007, 1018, 1029, 1042, 1049, 1073, 1104, 1140, 1173, 1198, 1236, 1287, 1298, 1328, 1356, 1410, 1413, 1475, 1485, 1488, 1512, 1533, 1634, 1654, 1780, 2295, 2324, 3046, 3054, 3093, 3135, 3177, 3181, 3183, 3192, 3200, 3208
Zero-point energy: 122.1 kcal/mol
Entropy at 298.15 K (vibrations below 60 cm^-1 counted as 60): 484.8 J/(mol K)
Rotational constants (GHz): 1.075, 0.600, 0.496